Conformers, calculated (gas phase, atoms numbered as in the SMILES, hydrogens last, ±0.4 kJ/mol)

COC(=O)NC(=S)NSC

conformer: shape | energy above the lowest (kJ/mol)
1: C1-O2-C3-O4 0°; O2-C3-N5-C6 180°; C3-N5-C6-S7 180°; N5-C6-N8-S9 -177°; C6-N8-S9-C10 -77°; hydrogen bond N8-H···O4 1.87 Å | 0.0
2: C1-O2-C3-O4 0°; O2-C3-N5-C6 -1°; C3-N5-C6-S7 -178°; N5-C6-N8-S9 -177°; C6-N8-S9-C10 -78° | 19.3
3: C1-O2-C3-O4 0°; O2-C3-N5-C6 -178°; C3-N5-C6-S7 2°; N5-C6-N8-S9 8°; C6-N8-S9-C10 83° | 28.4
4: C1-O2-C3-O4 0°; O2-C3-N5-C6 3°; C3-N5-C6-S7 3°; N5-C6-N8-S9 5°; C6-N8-S9-C10 85° | 29.7
5: C1-O2-C3-O4 1°; O2-C3-N5-C6 170°; C3-N5-C6-S7 -136°; N5-C6-N8-S9 29°; C6-N8-S9-C10 82° | 30.6

CCc1cccc(/C=C\CC(N)=O)c1

1: C1-C2-C3-C4 -119°; C6-C7-C8-C9 138°; C8-C9-C10-C11 106°; C9-C10-C11-N12 83°; C10-C11-N12-H27 1° | 0.0
2: C1-C2-C3-C4 -94°; C6-C7-C8-C9 122°; C8-C9-C10-C11 -97°; C9-C10-C11-N12 79°; C10-C11-N12-H27 -13° | 2.9
3: C1-C2-C3-C4 -90°; C6-C7-C8-C9 59°; C8-C9-C10-C11 96°; C9-C10-C11-N12 -81°; C10-C11-N12-H27 12° | 3.2
4: C1-C2-C3-C4 91°; C6-C7-C8-C9 59°; C8-C9-C10-C11 96°; C9-C10-C11-N12 -80°; C10-C11-N12-H27 171° | 3.5